## Calculated tautomers (gas phase, 298.15 K, ±0.015 eV)

tautomer A: tautomer B | ΔH (A to B) (eV) | ΔG (A to B) (eV)
C=C(O)CN=CC: CC=NCC(C)=O | -0.504 | -0.527
CC=NC=C(C)O: CC=NCC(C)=O | -0.048 | -0.090
CC=NCN=C(C)O: CC=NCNC(C)=O | -0.454 | -0.491
C=C(O)NCN=CC: CC=NCNC(C)=O | -1.045 | -1.081
CC=NC=[N+]([O-])O: CC=NC[N+](=O)[O-] | -0.317 | -0.354
CCC=NC=[N+]([O-])O: CCC=NC[N+](=O)[O-] | -0.317 | -0.350